Heats of reaction (calculated, gas phase, 298.15 K, ±0.6 kcal/mol):

reaction,heat of reaction (kcal/mol)
CCCN=CCC(=O)O + [H][H] → CCCNCCC(=O)O,-20.5
CCCN=CCC(=O)O → CC=NCCC + O=C=O,-6.8
CCCN=CCC(=O)O + ClCl → CCC(Cl)N=CCC(=O)O + Cl,-31.3
CCCN=CCC(=O)O + C → CCC + CN=CCC(=O)O,6.0
CCCN=CCC(=O)O + CN → CCCN=CCC(=O)NC + O,-6.8
CCCN=CCC(=O)O + CO → CCCN=CCC(=O)OC + O,-3.6
CCCN=CCC(=O)O + C → CCC=NCCC + O=CO,9.7
CCCN=CCC(=O)O + ClCl → O=C(O)CC=NCCCCl + Cl,-29.3
CCCN=CCCl + ClCl → CCC(Cl)N=CCCl + Cl,-32.8
CCCN=CCCl + O → CCCN=CCO + Cl,2.8
CCCN=CCCl + ClCl → ClCC=NCCCCl + Cl,-29.5
CCCN=CCCl + [H][H] → CCCNCCCl,-21.7
CCCN=CCCl + C → CCC + CN=CCCl,4.7
CCCN=CCOC + C → C=NCCC + CCOC,5.6
CCCN=CCOC + ClCl → CCCN=CCOCCl + Cl,-32.2
CCCN=CCOC + [H][H] → CCCNCCOC,-22.4
CCCN=CCOC + ClCl → COCC=NCCCCl + Cl,-28.5
CCCN=Cc1ccc(Cl)cc1 + ClCl → CCCN=Cc1ccc(Cl)c(Cl)c1 + Cl,-26.8
CCCN=Cc1ccc(Cl)cc1 + ClCl → CCCN=Cc1ccc(Cl)cc1Cl + Cl,-27.4
CCCN=Cc1ccc(Cl)cc1 + ClCl → CC(Cl)CN=Cc1ccc(Cl)cc1 + Cl,-31.5
CCCN=Cc1ccc(Cl)cc1 + O[N+](=O)[O-] → CCCN=Cc1ccc(Cl)cc1[N+](=O)[O-] + O,-24.9
CCCN=Cc1ccc(Cl)cc1 + [H][H] → CCCNCc1ccc(Cl)cc1,-16.7
CCCN=Cc1ccc(Cl)cc1 + O[N+](=O)[O-] → CCCN=Cc1ccc(Cl)c([N+](=O)[O-])c1 + O,-22.8
CCCN=Cc1ccc(Cl)cc1 + C → CCC + CN=Cc1ccc(Cl)cc1,4.7
CCCN=Cc1ccc(Cl)cc1 + ClCl → ClCCCN=Cc1ccc(Cl)cc1 + Cl,-28.8